Enthalpies of isomers, calculated (gas phase, 298.15 K, machine-learned potential, ±1.1 kJ/mol)

C7H8N2O2S3:

isomer,ΔH relative to the lowest isomer listed (kJ/mol)
CS[C@@H]1C[C@@H]([N+](=O)[O-])c2ncsc2S1,0.0
CS[C@@H]1C[C@H]([N+](=O)[O-])c2ncsc2S1,7.3

C13H25N3O3:

isomer,ΔH relative to the lowest isomer listed (kJ/mol)
COC(=O)N1CCC[C@@H]2CC[C@H](C)[C@@H](NN)[C@@]21CO,0.0
COC(=O)N1CCC[C@@H]2CC[C@@H](C)[C@@H](NN)[C@]21CO,0.7
COC(=O)N1CCC[C@@H]2CC[C@@H](C)[C@@H](NN)[C@@]21CO,7.3
COC(=O)N1CCC[C@@H]2CC[C@H](C)[C@@H](NN)[C@]21CO,18.7